Electron affinities of radicals, computed (gas phase, 298.15 K, ±2 kJ/mol)

radical                        anion                           electron affinity (kJ/mol)
CC[CH]C(=O)c1cccc(N)c1         CC[CH-]C(=O)c1cccc(N)c1         185
CCCC(=O)c1cccc([NH])c1         CCCC(=O)c1cccc([NH-])c1         188
CC[CH]C(=O)c1cccc(OC)c1        CC[CH-]C(=O)c1cccc(OC)c1        193
CC[CH]C(=O)c1cccc(O)c1         CC[CH-]C(=O)c1cccc(O)c1         198
CCc1cccc(C(=O)[CH]C(C)(C)C)c1  CCc1cccc(C(=O)[CH-]C(C)(C)C)c1  202
CC[CH]C(=O)c1cccc(S)c1         CC[CH-]C(=O)c1cccc(S)c1         204
CC[CH]C(=O)c1cccc(NC(C)=O)c1   CC[CH-]C(=O)c1cccc(NC(C)=O)c1   205
[CH2]C(=O)Nc1cccc(C(=O)CCC)c1  [CH2-]C(=O)Nc1cccc(C(=O)CCC)c1  207
CCCC(=O)c1cccc([O])c1          CCCC(=O)c1cccc([O-])c1          251
CCCC(=O)c1cccc([S])c1          CCCC(=O)c1cccc([S-])c1          255
CCc1cccc(C(=O)[CH]C(=O)OC)c1   CCc1cccc(C(=O)[CH-]C(=O)OC)c1   282
CCCC(=O)c1cccc([N]C(C)=O)c1    CCCC(=O)c1cccc([N-]C(C)=O)c1    286
CCc1cccc(C(=O)[CH]C#N)c1       CCc1cccc(C(=O)[CH-]C#N)c1       288